**Conformers of C[P@@](CCc1ccccc1)C(C)(C)[C@H]1CCO[C@H]1OC(F)(F)F (computed, isolated molecules, atoms numbered as in the SMILES, hydrogens last, machine-learned potential, ±0.1 kcal/mol)**

{"conformer": "1", "shape": "C1-P2-C3-C4 -90°; P2-C3-C4-C5 62°; C3-C4-C5-C6 -104°; C1-P2-C11-C12 -164°; P2-C11-C14-C15 76°", "delta_e_kcal_per_mol": 0.00}
{"conformer": "2", "shape": "C1-P2-C3-C4 -85°; P2-C3-C4-C5 175°; C3-C4-C5-C6 89°; C1-P2-C11-C12 -76°; P2-C11-C14-C15 -57°", "delta_e_kcal_per_mol": 0.67}
{"conformer": "3", "shape": "C1-P2-C3-C4 -158°; P2-C3-C4-C5 178°; C3-C4-C5-C6 82°; C1-P2-C11-C12 -37°; P2-C11-C14-C15 75°", "delta_e_kcal_per_mol": 0.71}
{"conformer": "4", "shape": "C1-P2-C3-C4 -71°; P2-C3-C4-C5 -177°; C3-C4-C5-C6 90°; C1-P2-C11-C12 74°; P2-C11-C14-C15 -168°", "delta_e_kcal_per_mol": 0.87}